Bond strengths (calculated, gas phase, 298.15 K, machine-learned potential, ±2 kJ/mol):

**c1cc(CCC2CCCCCS2)c2c(c1)NCO2**

bond	radicals formed	bond dissociation enthalpy (kJ/mol)
N-H	c1cc(CCC2CCCCCS2)c2c(c1)[N]CO2 + [H]	318
C-C	[CH2]c1cccc2c1OCN2 + [CH2]C1CCCCCS1	328
C-C	[CH2]Cc1cccc2c1OCN2 + [CH]1CCCCCS1	349
C-H	[CH](CC1CCCCCS1)c1cccc2c1OCN2 + [H]	375
C-H	[CH]1Nc2cccc(CCC3CCCCCS3)c2O1 + [H]	379
C-H	c1cc(CC[C]2CCCCCS2)c2c(c1)NCO2 + [H]	384
C-H	[CH]1CCCCC(CCc2cccc3c2OCN3)S1 + [H]	384
C-H	[CH]1CCCC(CCc2cccc3c2OCN3)SC1 + [H]	403
C-H	[CH]1CCSC(CCc2cccc3c2OCN3)CC1 + [H]	404
C-H	[CH]1CCCSC(CCc2cccc3c2OCN3)C1 + [H]	405
C-H	[CH]1CCCCSC1CCc1cccc2c1OCN2 + [H]	407
C-H	[CH](Cc1cccc2c1OCN2)C1CCCCCS1 + [H]	409
C-C	[c]1cccc2c1OCN2 + [CH2]CC1CCCCCS1	448
C-H	[c]1cc(CCC2CCCCCS2)c2c(c1)NCO2 + [H]	473
C-H	[c]1ccc2c(c1CCC1CCCCCS1)OCN2 + [H]	475
C-H	[c]1ccc(CCC2CCCCCS2)c2c1NCO2 + [H]	478

**CC(C)(C)c1cccc(OCS)c1**

bond	radicals formed	bond dissociation enthalpy (kJ/mol)
C-O	CC(C)(C)c1cccc([O])c1 + [CH2]S	249
C-S	[CH2]Oc1cccc(C(C)(C)C)c1 + [SH]	302
C-C	[CH3] + C[C](C)c1cccc(OCS)c1	318
S-H	CC(C)(C)c1cccc(OC[S])c1 + [H]	364
C-H	CC(C)(C)c1cccc(O[CH]S)c1 + [H]	391
C-C	C[C](C)C + SCOc1c[c]ccc1	412
C-O	CC(C)(C)c1c[c]ccc1 + [O]CS	420
C-H	[CH2]C(C)(C)c1cccc(OCS)c1 + [H]	429
C-H	CC(C)(C)c1[c]c(OCS)ccc1 + [H]	462
C-H	CC(C)(C)c1[c]ccc(OCS)c1 + [H]	470
C-H	CC(C)(C)c1c[c]cc(OCS)c1 + [H]	470
C-H	CC(C)(C)c1cc[c]c(OCS)c1 + [H]	471

**CC(=O)C(O)c1cccs1**

bond	radicals formed	bond dissociation enthalpy (kJ/mol)
C-C	C[C]=O + O[CH]c1cccs1	286
C-H	CC(=O)[C](O)c1cccs1 + [H]	299
C-O	CC(=O)[CH]c1cccs1 + [OH]	318
C-C	CC(=O)[CH]O + [c]1cccs1	370
C-C	[CH3] + O=[C]C(O)c1cccs1	371
C-H	[CH2]C(=O)C(O)c1cccs1 + [H]	401
O-H	CC(=O)C([O])c1cccs1 + [H]	445
C-H	CC(=O)C(O)c1[c]ccs1 + [H]	481
C-H	CC(=O)C(O)c1c[c]cs1 + [H]	483
C-H	CC(=O)C(O)c1cc[c]s1 + [H]	493

**CC(=O)OCC(O)CC(N)=O**

bond	radicals formed	bond dissociation enthalpy (kJ/mol)
C-C	CC(=O)OC[CH]O + [CH2]C(N)=O	349
C-C	[CH2]OC(C)=O + NC(=O)C[CH]O	365
C-O	CC([O])=O + [CH2]C(O)CC(N)=O	382
C-C	[CH2]C(O)COC(C)=O + N[C]=O	385
C-H	CC(=O)OC[C](O)CC(N)=O + [H]	390
C-C	[CH3] + NC(=O)CC(O)CO[C]=O	399
C-O	CC(=O)OC[CH]CC(N)=O + [OH]	408
C-H	CC(=O)OCC(O)[CH]C(N)=O + [H]	413
C-H	[CH2]C(=O)OCC(O)CC(N)=O + [H]	419
C-O	C[C]=O + NC(=O)CC(O)C[O]	421
C-H	CC(=O)O[CH]C(O)CC(N)=O + [H]	425
C-N	CC(=O)OCC(O)C[C]=O + [NH2]	428
O-H	CC(=O)OCC([O])CC(N)=O + [H]	460
N-H	CC(=O)OCC(O)CC([NH])=O + [H]	484